Bond strengths, calculated (isolated molecules, 298.15 K, ±2 kJ/mol):

**O=[N+]([O-])c1snnc1F**

bond: radicals formed | bond dissociation enthalpy (kJ/mol)
C-N: O=[N+][O-] + Fc1[c]snn1 | 280
C-F: O=[N+]([O-])c1[c]nns1 + fluorine atom ([F]) | 526

**CN(C)CCCCBr**

C-Br: [CH2]CCCN(C)C + bromine atom ([Br]) | 303
C-N: methyl radical ([CH3]) + C[N]CCCCBr | 328
C-N: C[N]C + [CH2]CCCBr | 335
C-C: [CH2]N(C)C + [CH2]CCBr | 343
C-C: [CH2]CN(C)C + [CH2]CBr | 368
C-C: [CH2]CCN(C)C + [CH2]Br | 380
C-H: CN(C)[CH]CCCBr + hydrogen atom ([H]) | 386
C-H: [CH2]N(C)CCCCBr + hydrogen atom ([H]) | 388
C-H: CN(C)CC[CH]CBr + hydrogen atom ([H]) | 403
C-H: CN(C)C[CH]CCBr + hydrogen atom ([H]) | 414
C-H: CN(C)CCC[CH]Br + hydrogen atom ([H]) | 414

**COC=CCBr**

C-Br: [CH2]C=COC + bromine atom ([Br]) | 236
C-O: methyl radical ([CH3]) + [O]C=CCBr | 258
C-H: COC=C[CH]Br + hydrogen atom ([H]) | 361
C-H: [CH2]OC=CCBr + hydrogen atom ([H]) | 413
C-O: methoxy radical (C[O]) + [CH]=CCBr | 426
C-C: [CH]=COC + [CH2]Br | 428
C-H: COC=[C]CBr + hydrogen atom ([H]) | 461
C-H: CO[C]=CCBr + hydrogen atom ([H]) | 461

**COCCC[N+](=O)[O-]**

C-N: [CH2]CCOC + O=[N+][O-] | 264
C-O: methyl radical ([CH3]) + [O]CCC[N+](=O)[O-] | 353
C-O: methoxy radical (C[O]) + [CH2]CC[N+](=O)[O-] | 364
C-C: [CH2]OC + [CH2]C[N+](=O)[O-] | 372
C-C: [CH2]COC + [CH2][N+](=O)[O-] | 386
C-H: CO[CH]CC[N+](=O)[O-] + hydrogen atom ([H]) | 398
C-H: [CH2]OCCC[N+](=O)[O-] + hydrogen atom ([H]) | 405
C-H: COCC[CH][N+](=O)[O-] + hydrogen atom ([H]) | 406
C-H: COC[CH]C[N+](=O)[O-] + hydrogen atom ([H]) | 420

**C=Cc1ncc(C#N)cn1**

C-H: C=Cc1n[c]c(C#N)cn1 + hydrogen atom ([H]) | 449
C-H: [CH]=Cc1ncc(C#N)cn1 + hydrogen atom ([H]) | 472
C-H: C=[C]c1ncc(C#N)cn1 + hydrogen atom ([H]) | 473
C-C: vinyl radical ([CH]=C) + N#Cc1cn[c]nc1 | 488
C-C: C=Cc1nc[c]cn1 + [C]#N | 559

**CC(C)CNc1cccc(O)c1**

C-N: [CH2]C(C)C + [NH]c1cccc(O)c1 | 308
C-C: isopropyl radical (C[CH]C) + [CH2]Nc1cccc(O)c1 | 333
O-H: CC(C)CNc1cccc([O])c1 + hydrogen atom ([H]) | 361
N-H: CC(C)C[N]c1cccc(O)c1 + hydrogen atom ([H]) | 369
C-C: methyl radical ([CH3]) + C[CH]CNc1cccc(O)c1 | 373
C-H: CC(C)[CH]Nc1cccc(O)c1 + hydrogen atom ([H]) | 383
C-H: C[C](C)CNc1cccc(O)c1 + hydrogen atom ([H]) | 406
C-N: CC(C)C[NH] + Oc1c[c]ccc1 | 421
C-H: [CH2]C(C)CNc1cccc(O)c1 + hydrogen atom ([H]) | 425
C-O: CC(C)CNc1c[c]ccc1 + hydroxyl radical ([OH]) | 467
C-H: CC(C)CNc1c[c]cc(O)c1 + hydrogen atom ([H]) | 470
C-H: CC(C)CNc1[c]ccc(O)c1 + hydrogen atom ([H]) | 475
C-H: CC(C)CNc1[c]c(O)ccc1 + hydrogen atom ([H]) | 476
C-H: CC(C)CNc1cc[c]c(O)c1 + hydrogen atom ([H]) | 479

**Nc1ccc2ccc(CO)cc2n1**

C-O: [CH2]c1ccc2ccc(N)nc2c1 + hydroxyl radical ([OH]) | 339
C-H: Nc1ccc2ccc([CH]O)cc2n1 + hydrogen atom ([H]) | 347
N-H: [NH]c1ccc2ccc(CO)cc2n1 + hydrogen atom ([H]) | 400
C-C: Nc1ccc2cc[c]cc2n1 + [CH2]O | 416
C-N: amino radical ([NH2]) + OCc1ccc2cc[c]nc2c1 | 440
O-H: Nc1ccc2ccc(C[O])cc2n1 + hydrogen atom ([H]) | 441
C-H: Nc1ccc2[c]cc(CO)cc2n1 + hydrogen atom ([H]) | 471
C-H: Nc1c[c]c2ccc(CO)cc2n1 + hydrogen atom ([H]) | 471
C-H: Nc1[c]cc2ccc(CO)cc2n1 + hydrogen atom ([H]) | 472
C-H: Nc1ccc2c[c]c(CO)cc2n1 + hydrogen atom ([H]) | 477
C-H: Nc1ccc2ccc(CO)[c]c2n1 + hydrogen atom ([H]) | 480

**C#CCC1NC1c1ccc(N)cc1**

C-C: C#C[CH2] + Nc1ccc(C2[CH]N2)cc1 | 357
C-H: C#C[CH]C1NC1c1ccc(N)cc1 + hydrogen atom ([H]) | 360
N-H: C#CCC1NC1c1ccc([NH])cc1 + hydrogen atom ([H]) | 375
N-H: C#CCC1[N]C1c1ccc(N)cc1 + hydrogen atom ([H]) | 404
C-H: C#CCC1N[C]1c1ccc(N)cc1 + hydrogen atom ([H]) | 406
C-H: C#CC[C]1NC1c1ccc(N)cc1 + hydrogen atom ([H]) | 435
C-N: C#CCC1NC1c1cc[c]cc1 + amino radical ([NH2]) | 435
C-C: C#CCC1[CH]N1 + Nc1cc[c]cc1 | 467
C-H: C#CCC1NC1c1c[c]c(N)cc1 + hydrogen atom ([H]) | 472
C-H: C#CCC1NC1c1[c]cc(N)cc1 + hydrogen atom ([H]) | 474
C-C: [C]#C + [CH2]C1NC1c1ccc(N)cc1 | 510
C-H: [C]#CCC1NC1c1ccc(N)cc1 + hydrogen atom ([H]) | 558